**Computed geometry (isolated molecules, Å, at the energy minimum)**

30
C11H16N2O
C -1.218 -0.890 1.099
H 1.983 2.539 -1.113
C 0.901 -1.701 -0.025
C 0.728 0.499 1.202
O 2.024 -1.806 0.439
H 0.466 1.500 -2.548
H 0.955 -3.450 -1.025
H -2.400 -1.619 -3.534
C 0.780 0.988 -1.641
H 2.166 2.096 1.189
H -0.905 -1.625 1.842
C 0.009 -0.491 0.264
N 0.343 -2.698 -0.760
N 1.269 1.967 -0.684
C -0.407 1.316 1.834
H 1.534 0.234 -1.917
C -1.662 0.413 1.788
H -0.150 1.608 2.851
C -0.423 0.286 -1.007
C -1.184 -0.490 -1.985
H -1.087 1.085 -0.666
H -0.564 2.232 1.265
H 1.217 -0.103 1.968
H -2.461 0.891 1.222
H -0.475 -2.526 -1.317
C -1.829 -1.096 -2.806
H 2.646 0.654 0.277
H -2.005 -1.345 0.497
C 1.808 1.320 0.511
H -2.059 0.212 2.780

Structure: C#C[C@@H]1CNC[C@H]2CCC[C@]21C(N)=O